Computed positions (Å) and forces (kcal/mol/Å, ±0.2), distorted molecules. Atoms in the order of the SMILES, hydrogens last

O=[N+]([O-])/C=C/C=C/[C@@H]1CO1

Energy above the relaxed shape: 177.0 kcal/mol

Positions:
O1 1.672 -4.514 0.155
N2 1.401 -3.510 -0.349
O3 1.947 -3.294 -1.445
C4 0.906 -2.525 0.251
C5 0.717 -1.315 -0.206
C6 -0.083 -0.350 0.546
C7 0.038 0.945 -0.259
C8 -0.919 2.053 0.422
C9 -1.436 3.258 -0.366
O10 -0.164 3.532 0.462
H11 0.338 -2.711 1.245
H12 1.275 -1.058 -1.146
H13 -0.518 -0.220 1.313
H14 0.326 1.126 -0.987
H15 -1.206 1.870 1.462
H16 -2.242 3.673 0.042
H17 -1.417 3.016 -1.453

Forces:
O1 -10.6 -139.6 102.7
N2 142.7 -44.6 -159.3
O3 -15.4 29.6 -47.4
C4 -152.6 98.8 175.0
C5 5.4 34.4 -7.4
C6 193.6 101.3 -375.0
C7 -299.8 -145.2 611.1
C8 76.0 38.0 -27.3
C9 114.2 -94.7 8.6
O10 -68.0 -55.2 -50.1
H11 31.6 -8.4 -39.8
H12 -24.9 3.5 22.0
H13 -129.1 7.6 239.7
H14 205.3 104.0 -485.4
H15 -5.8 -1.4 -14.6
H16 -72.6 46.3 28.9
H17 9.8 25.7 18.4

CC[C@@H]1CC[C@@H]1C=O

Energy above the relaxed shape: 8.7 kcal/mol

Positions:
C1 0.580 1.324 -2.111
C2 0.456 1.194 -0.562
C3 0.489 -0.222 -0.092
C4 -0.653 -1.166 -0.476
C5 -0.546 -1.770 0.925
C6 0.243 -0.590 1.374
C7 -0.557 0.531 2.082
O8 -1.798 0.437 2.217
H9 -0.222 0.759 -2.618
H10 0.569 2.377 -2.444
H11 1.560 0.902 -2.445
H12 1.304 1.760 -0.134
H13 -0.433 1.695 -0.275
H14 1.425 -0.720 -0.396
H15 -1.597 -0.573 -0.582
H16 -0.599 -1.821 -1.318
H17 -1.491 -2.027 1.445
H18 0.057 -2.671 0.912
H19 1.141 -0.753 1.984
H20 -0.013 1.358 2.426

Forces:
C1 13.2 -9.7 3.3
C2 35.1 15.2 -30.6
C3 23.7 -16.2 -24.0
C4 -39.7 23.4 6.8
C5 -32.3 -35.8 4.1
C6 5.8 47.1 42.2
C7 -80.7 -76.3 -23.2
O8 65.5 15.8 -2.2
H9 7.4 7.8 4.1
H10 -4.2 -11.9 5.8
H11 -17.3 4.9 5.0
H12 -8.0 -4.7 0.3
H13 -22.9 8.4 11.2
H14 -1.9 9.0 0.5
H15 14.4 -10.9 3.7
H16 8.8 -7.2 -12.6
H17 12.6 9.3 -4.7
H18 5.2 -2.2 0.2
H19 -2.9 -1.0 -4.0
H20 18.1 35.1 14.1

C=C[C@@H](CC)OC/C=C/[S@](C)=O

Energy above the relaxed shape: 247.8 kcal/mol

Positions:
C1 3.625 1.147 -1.375
C2 2.828 0.321 -0.736
C3 1.634 -0.519 -1.027
C4 1.643 -1.953 -1.012
C5 0.391 -2.668 -1.367
O6 0.379 -0.014 -0.189
C7 0.057 1.364 -0.179
C8 -1.055 1.587 0.750
C9 -1.511 0.877 1.632
S10 -2.614 1.189 2.794
C11 -4.017 0.190 2.193
O12 -3.253 2.696 2.283
H13 3.153 1.234 -2.606
H14 4.276 1.393 -1.140
H15 3.086 0.242 0.537
H16 1.348 -0.167 -1.958
H17 2.548 -2.160 -1.515
H18 1.932 -2.035 0.083
H19 0.430 -3.733 -1.342
H20 0.286 -2.385 -2.443
H21 -0.411 -2.295 -0.720
H22 0.736 2.041 -0.235
H23 -0.396 1.333 -1.394
H24 -1.482 2.571 0.582
H25 -0.946 -0.289 1.689
H26 -4.191 0.292 1.200
H27 -3.597 -0.826 2.410
H28 -4.922 0.344 2.804

Forces:
C1 -810.4 -307.0 -390.3
C2 19.9 -32.4 157.8
C3 -67.9 116.2 0.1
C4 39.0 -14.3 104.2
C5 -5.1 29.7 -34.1
O6 74.0 -35.7 18.9
C7 -137.2 -150.8 -117.7
C8 58.3 152.1 -135.7
C9 39.5 -234.6 79.8
S10 -130.3 132.5 -8.9
C11 35.0 -50.1 92.7
O12 47.7 -84.3 43.4
H13 50.2 4.3 80.3
H14 749.4 303.1 269.7
H15 -10.4 -1.0 -80.4
H16 -20.1 14.2 -58.4
H17 18.4 -24.5 -22.8
H18 -7.2 -26.0 -17.6
H19 7.7 -15.5 6.7
H20 -20.8 -6.5 16.5
H21 0.3 -3.1 -13.5
H22 111.3 93.3 8.8
H23 11.7 30.9 67.1
H24 -4.2 4.6 8.6
H25 -40.0 75.1 4.3
H26 -5.8 17.3 -67.0
H27 -19.7 7.4 -8.4
H28 16.7 5.2 -4.2

N#CCCC[C@@H](Cl)C=O

Energy above the relaxed shape: 6.9 kcal/mol

Positions:
N1 2.868 -0.168 -2.344
C2 1.828 0.284 -2.166
C3 0.488 0.792 -1.905
C4 0.100 0.778 -0.397
C5 0.176 -0.662 0.170
C6 -0.292 -0.757 1.572
Cl7 0.620 0.249 2.706
C8 -1.797 -0.438 1.782
O9 -2.605 -0.372 0.833
H10 0.474 1.867 -2.287
H11 -0.245 0.197 -2.468
H12 0.831 1.418 0.165
H13 -0.839 1.200 -0.255
H14 1.183 -1.039 0.072
H15 -0.452 -1.303 -0.432
H16 -0.167 -1.814 1.953
H17 -2.074 -0.301 2.815

Forces:
N1 20.0 -6.5 -3.5
C2 -18.9 0.5 6.5
C3 -15.1 34.9 2.1
C4 70.7 -17.3 -0.7
C5 -2.0 26.6 -20.5
C6 -27.1 -32.9 25.5
Cl7 4.8 6.1 4.9
C8 -15.8 -2.4 -72.5
O9 45.7 -3.4 57.6
H10 -4.3 -32.0 9.0
H11 6.7 6.1 0.4
H12 -13.5 -12.3 -11.5
H13 -40.3 13.9 0.6
H14 8.5 -1.3 2.3
H15 -7.8 -5.8 -3.8
H16 -2.6 23.2 -8.3
H17 -9.0 2.8 12.2

COC(=O)[C@@](O)(C#N)Cc1ccco1

Energy above the relaxed shape: 129.3 kcal/mol

Positions:
C1 2.000 0.828 2.248
O2 0.732 -0.007 1.870
C3 0.875 -0.774 0.871
O4 1.847 -0.825 0.151
C5 -0.340 -1.471 0.401
O6 -0.038 -2.439 -0.619
C7 -0.738 -2.404 1.680
N8 -1.234 -2.958 2.416
C9 -1.345 -0.544 -0.001
C10 -1.001 0.379 -0.953
C11 -1.217 0.460 -2.211
C12 -0.417 1.561 -2.710
C13 -0.048 2.271 -1.604
O14 -0.315 1.464 -0.514
H15 1.672 1.363 3.170
H16 2.063 1.569 1.445
H17 2.705 0.252 2.326
H18 0.822 -2.179 -0.791
H19 -2.353 -1.082 -0.222
H20 -1.985 0.193 1.027
H21 -1.878 -0.268 -2.912
H22 -0.439 1.955 -3.887
H23 0.435 3.080 -1.469

Forces:
C1 -232.1 140.7 -27.7
O2 26.8 42.2 65.9
C3 37.3 10.2 -58.1
O4 23.1 -7.5 -0.3
C5 9.5 -125.3 82.3
O6 -65.3 21.9 34.9
C7 182.7 273.8 -355.6
N8 -192.5 -231.4 306.4
C9 -191.9 4.7 114.3
C10 23.2 52.1 29.0
C11 -31.7 -41.5 -165.6
C12 -38.6 51.1 -75.8
C13 -64.7 -167.0 -33.8
O14 15.7 32.0 10.6
H15 9.4 -18.8 -15.9
H16 8.3 -9.2 4.0
H17 173.7 -138.5 19.8
H18 76.0 9.3 -28.6
H19 46.2 12.4 -6.5
H20 58.5 -51.0 -55.7
H21 45.4 40.6 47.1
H22 5.6 -25.8 82.9
H23 75.3 125.1 26.4

COC[C@@H](C=O)/C=C/C(C)C

Energy above the relaxed shape: 6.4 kcal/mol

Positions:
C1 -0.475 -3.738 1.043
O2 -0.711 -2.424 0.581
C3 -1.153 -1.561 1.604
C4 -1.359 -0.196 1.006
C5 -2.028 0.781 2.004
O6 -2.190 0.483 3.201
C7 -0.083 0.444 0.517
C8 0.095 0.905 -0.722
C9 1.357 1.520 -1.165
C10 1.964 0.660 -2.300
C11 1.116 2.936 -1.681
H12 0.307 -3.721 1.819
H13 -1.440 -4.142 1.487
H14 -0.149 -4.307 0.199
H15 -0.377 -1.526 2.394
H16 -2.109 -1.912 2.024
H17 -2.050 -0.233 0.171
H18 -2.259 1.758 1.596
H19 0.702 0.509 1.227
H20 -0.736 0.849 -1.431
H21 2.065 1.557 -0.362
H22 1.272 0.655 -3.181
H23 2.175 -0.336 -1.962
H24 2.834 1.143 -2.710
H25 0.370 2.959 -2.480
H26 0.751 3.596 -0.897
H27 2.010 3.365 -2.105

Forces:
C1 -25.4 13.7 27.9
O2 -0.4 1.5 -8.0
C3 3.0 -7.3 5.0
C4 -4.6 28.6 8.6
C5 19.1 -49.9 51.7
O6 1.6 22.0 -57.0
C7 -24.9 -6.8 -13.2
C8 -13.0 -2.7 16.9
C9 3.7 1.8 -39.6
C10 -25.1 22.6 -16.2
C11 -9.0 2.1 -0.4
H12 -5.3 -4.4 -3.4
H13 26.3 2.6 -11.0
H14 1.6 -10.0 -8.7
H15 -10.7 1.4 -1.0
H16 7.5 -1.1 2.5
H17 -3.4 -6.2 -7.6
H18 -6.8 11.4 -0.6
H19 17.4 1.2 14.1
H20 6.5 -0.8 0.5
H21 7.5 -0.5 14.1
H22 5.5 -7.9 19.3
H23 2.7 -10.6 -0.7
H24 16.0 0.9 3.5
H25 -0.9 -4.8 1.2
H26 0.9 0.3 2.5
H27 10.3 3.1 -0.5